## Enthalpies of isomers (calculated, isolated molecules, 298.15 K)

### C9H9FN2O (±2 kJ/mol)

isomer: ΔH relative to the lowest isomer listed (kJ/mol)
NC(=O)[C@H]1N[C@@H]1c1ccc(F)cc1: 69
N=C(Cc1ccc(F)cc1)C(N)=O: 0
N#C[C@](O)(F)Cc1ccc(N)cc1: 44
N#C[C@](N)(CO)c1ccc(F)cc1: 78
NC(=O)[C@H]1CN1c1ccc(F)cc1: 95
N#C[C@](N)(CF)Oc1ccccc1: 117
NC(=O)N1C[C@H]1c1ccc(F)cc1: 71
N#C[C@](N)(O)Cc1ccc(F)cc1: 61

### C12H23NOS (±1 kJ/mol)

CC(C)[C@]1(N(C)C)CO[C@@H]2CSCC[C@H]21: 5
CC(C)[C@]1(N(C)C)CO[C@@H]2CSCC[C@@H]21: 12
CC(C)[C@]1(N(C)C)CO[C@H]2CSCC[C@H]21: 15
CC(C)[C@]1(N(C)C)CO[C@H]2CSCC[C@@H]21: 0

### C9H16N2O (±0.9 kJ/mol)

O/N=C/[C@H]1C[C@H]2CCC[C@H]2CN1: 0
O/N=C/[C@H]1C[C@H]2CCC[C@@H]2CN1: 1
O/N=C/[C@H]1C[C@@H]2CCC[C@@H]2CN1: 2
O/N=C/[C@H]1C[C@@H]2CCC[C@H]2CN1: 9

### C6H7NO2 (±0.8 kJ/mol)

C#C[C@H]1C[C@@H](N)OC1=O: 0
C#C[C@H]1C[C@H](N)OC1=O: 0

### C11H12F3NS (±1.1 kJ/mol)

CN(/C=C\c1ccc(C(F)(F)F)cc1)CS: 16
CN(/C=C/c1ccc(C(F)(F)F)cc1)CS: 0

### C10H19OP (±0.9 kJ/mol)

C=C[C@H]1C[C@H](P(C)C)[C@](C)(O)C1: 1
C=C[C@H]1C[C@H](P(C)C)[C@@](C)(O)C1: 7
C=C[C@H]1C[C@@H](P(C)C)[C@@](C)(O)C1: 0
C=C[C@H]1C[C@@H](P(C)C)[C@](C)(O)C1: 10